**Dissociation curves, computed (gas phase, molecules kept rigid in the shapes that they have in contact, zero with the same shapes far apart, ±0.4 kJ/mol)**

**O=c1cc[nH]c(=O)[nH]1 and CS(C)=O, H···O**

distance (Å)  interaction energy (kJ/mol)
1.35          -23.6
1.55          -57.1
1.75          -64.4
1.95          -60.7
2.15          -53.2
2.45          -41.2
2.75          -31.3
3.25          -20.1
3.75          -13.4
4.75          -6.7
5.75          -3.8
7.75          -1.8

**O=C(Br)C1CC1 and OC=O, O···H**

distance (Å)  interaction energy (kJ/mol)
1.49          -10.9
1.69          -29.1
1.89          -33.0
2.09          -31.0
2.29          -27.0
2.59          -20.7
2.89          -15.5
3.39          -9.6
3.89          -6.1
4.89          -2.8
5.89          -1.4
7.89          -0.5

**C=CC and N, C···N**

distance (Å)  interaction energy (kJ/mol)
3.08          -3.8
3.28          -8.1
3.48          -9.1
3.68          -8.6
3.88          -7.5
4.18          -5.6
4.48          -4.1
4.98          -2.4
5.48          -1.5
6.48          -0.6
7.48          -0.3
9.48          -0.1